Reaction enthalpies from bond strengths (calculated, isolated molecules, 298.15 K, bond dissociation enthalpies in kcal/mol, ±0.5 kcal/mol)

NCC(O)C(O)CCF + O -> NCC(O)O + OCCCF: ΔH 7.7 kcal/mol
  broken: C-C in NCC(O)C(O)CCF 83.0, O-H in O 118.6
  formed: C-O in NCC(O)O 99.8, C-H in OCCCF 94.1

N#Cc1cccc(CCCN)c1 + N -> NN + CCCc1cccc(C#N)c1: ΔH 26.8 kcal/mol
  broken: N-C in N#Cc1cccc(CCCN)c1 86.6, N-H in N 107.2
  formed: N-N in NN 65.4, C-H in CCCc1cccc(C#N)c1 101.6

CC(C)COC(=O)C(O)CO + F -> O=C(OCF)C(O)CO + CCC: ΔH 12.4 kcal/mol
  broken: C-C in CC(C)COC(=O)C(O)CO 89.7, F-H in F 136.3
  formed: C-F in O=C(OCF)C(O)CO 115.2, C-H in CCC 98.4

C=CC(N)C(=O)OCO + C -> CC(=O)OCO + C=CCN: ΔH 3.6 kcal/mol
  broken: C-C in C=CC(N)C(=O)OCO 71.8, C-H in C 104.7
  formed: C-C in CC(=O)OCO 95.5, C-H in C=CCN 77.4

COCCCCCCN + CCl -> CCOC + NCCCCCCl: ΔH -2.1 kcal/mol
  broken: C-C in COCCCCCCN 86.6, C-Cl in CCl 83.6
  formed: C-C in CCOC 87.2, C-Cl in NCCCCCCl 85.1

CC(CCN)CCN + O -> CO + NCCCCCN: ΔH 15.9 kcal/mol
  broken: C-C in CC(CCN)CCN 87.6, O-H in O 118.6
  formed: C-O in CO 91.8, C-H in NCCCCCN 98.5